**Bonds broken and formed (calculated, gas phase, 298.15 K, bond dissociation enthalpies in kcal/mol, from a machine-learned potential, ±0.6 kcal/mol)**

COC(=O)CC(=O)C=CCC(C)(C)C + S → COC(=O)CC(=O)C=CS + CC(C)(C)C
Broken: C-C in COC(=O)CC(=O)C=CCC(C)(C)C 103.6, S-H in S 90.9
Formed: C-S in COC(=O)CC(=O)C=CS 89.7, C-H in CC(C)(C)C 102.5
ΔH = 194.5 - 192.2 = 2.3 kcal/mol

CC(C)(C)COCC=O + O → O=CCOO + CC(C)(C)C
Broken: O-C in CC(C)(C)COCC=O 87.4, O-H in O 118.6
Formed: O-O in O=CCOO 45.5, C-H in CC(C)(C)C 102.5
ΔH = 206.0 - 148.0 = 58.0 kcal/mol